Calculated conformers (gas phase, atoms numbered as in the SMILES, hydrogens last, machine-learned potential, ±0.4 kJ/mol)

CC(=O)Nc1ncc(CO)cn1

conformer	shape	energy above the lowest (kJ/mol)
1	C1-C2-N4-C5 -1°; C2-N4-C5-N6 179°; C7-C8-C9-O10 -120°; C8-C9-O10-H20 58°	0.00
2	C1-C2-N4-C5 0°; C2-N4-C5-N6 0°; C7-C8-C9-O10 -21°; C8-C9-O10-H20 176°	2.77
3	C1-C2-N4-C5 1°; C2-N4-C5-N6 -180°; C7-C8-C9-O10 -24°; C8-C9-O10-H20 173°	3.06
4	C1-C2-N4-C5 -178°; C2-N4-C5-N6 12°; C7-C8-C9-O10 117°; C8-C9-O10-H20 -57°	15.39
5	C1-C2-N4-C5 179°; C2-N4-C5-N6 -178°; C7-C8-C9-O10 -14°; C8-C9-O10-H20 178°	19.49

CC(=O)Nc1ncc(F)cn1

conformer	shape	energy above the lowest (kJ/mol)
1	C1-C2-N4-C5 1°; C2-N4-C5-N6 179°	0.00
2	C1-C2-N4-C5 -179°; C2-N4-C5-N6 -180°	14.76

CC(=O)Nc1ncc(OC(C)=O)cn1

conformer	shape	energy above the lowest (kJ/mol)
1	C1-C2-N4-C5 1°; C2-N4-C5-N6 2°; C7-C8-O9-C10 -123°; C8-O9-C10-C11 180°	0.00
2	C1-C2-N4-C5 1°; C2-N4-C5-N6 -2°; C7-C8-O9-C10 -126°; C8-O9-C10-C11 177°	0.01
3	C1-C2-N4-C5 -1°; C2-N4-C5-N6 0°; C7-C8-O9-C10 2°; C8-O9-C10-C11 180°	4.33
4	C1-C2-N4-C5 -179°; C2-N4-C5-N6 -173°; C7-C8-O9-C10 58°; C8-O9-C10-C11 178°	15.03
5	C1-C2-N4-C5 -178°; C2-N4-C5-N6 6°; C7-C8-O9-C10 -62°; C8-O9-C10-C11 -180°	16.06

CC(=O)Oc1cnc(Br)nc1

conformer	shape	energy above the lowest (kJ/mol)
1	C1-C2-O4-C5 178°; C2-O4-C5-C6 -130°	0.00
2	C1-C2-O4-C5 0°; C2-O4-C5-C6 -92°	21.93

CC(=O)Oc1cnc(C#N)nc1

conformer	shape	energy above the lowest (kJ/mol)
1	C1-C2-O4-C5 -180°; C2-O4-C5-C6 132°	0.00
2	C1-C2-O4-C5 0°; C2-O4-C5-C6 92°	24.00

CC(=O)Oc1cnc(C(C)(C)C)nc1

conformer	shape	energy above the lowest (kJ/mol)
1	C1-C2-O4-C5 179°; C2-O4-C5-C6 124°; N7-C8-C9-C10 -123°	0.00
2	C1-C2-O4-C5 0°; C2-O4-C5-C6 -92°; N7-C8-C9-C10 -89°	20.82
3	C1-C2-O4-C5 1°; C2-O4-C5-C6 92°; N7-C8-C9-C10 30°	20.95